## Geometry (computed, gas phase, Å, at the energy minimum)

28
C11H16O
H -3.764 -0.967 0.803
C -0.991 -0.100 -0.299
H 1.356 -0.087 2.460
C -2.905 -0.985 0.136
H -1.037 -2.081 0.822
H 0.559 2.920 -0.632
C -2.457 0.348 -0.501
H 2.221 2.188 -2.145
H 3.235 0.168 -0.765
H -0.644 -0.646 -1.181
C 0.327 1.942 -1.055
H -3.058 -1.752 -0.622
H 1.624 -2.563 2.286
H -2.689 1.193 0.150
C 1.576 1.394 -1.770
C 1.850 -1.947 1.424
C -1.501 -1.098 0.768
H -0.529 2.062 -1.719
H 1.756 -2.416 0.453
O 2.987 -1.097 1.571
H -0.326 1.464 0.981
H -2.792 0.575 -1.511
C 1.696 -0.490 1.510
C 0.040 0.948 0.088
H 1.312 0.771 -2.629
C 2.231 0.562 -0.701
H -1.479 -0.640 1.759
C 1.401 0.330 0.319
SMILES: C1=C([C@H]2CO2)[C@H](C2CCC2)CC1

28
C11H16O
H 3.082 1.512 0.516
H -0.252 1.693 -2.231
H -3.086 0.933 -0.851
H 2.166 1.851 -2.054
H 1.740 3.200 -1.018
C -3.053 -1.121 0.118
O 2.816 -0.637 2.045
C 1.306 0.336 0.348
C -1.238 0.045 0.130
H 0.722 -0.889 2.061
C -1.609 -1.386 0.595
H -1.115 -2.132 -0.030
C -2.502 0.020 -0.763
H -3.669 -0.732 0.927
H -3.585 -1.932 -0.374
C 1.623 2.125 -1.145
C 1.549 -0.678 1.392
H 0.230 -0.480 -1.308
C 2.137 1.332 0.025
H -1.377 0.754 0.951
C 2.534 -1.750 1.197
C 0.149 1.694 -1.219
H 3.096 -1.767 0.272
H 2.410 -2.695 1.710
C 0.089 0.307 -0.552
H -0.452 2.384 -0.623
H -2.250 -0.341 -1.762
H -1.460 -1.645 1.641
SMILES: C1=C([C@H]2CO2)[C@@H](C2CCC2)CC1

30
C14H16
C 1.876 0.333 -0.304
H -4.403 0.925 -2.286
H 2.183 -0.608 -0.744
H -1.237 1.824 0.447
C 1.708 -0.581 2.062
C -3.552 0.605 -1.701
C 1.646 1.465 -1.262
H 0.729 1.196 1.258
H 0.860 2.166 -1.021
H 1.777 1.280 -2.316
H -3.172 2.551 -0.880
C -2.859 1.517 -0.914
C 1.010 0.192 0.927
C -0.045 -1.899 1.159
C -1.340 -0.228 -0.184
C -2.042 -1.132 -0.989
C 2.868 1.457 -0.382
H -1.711 -2.161 -1.038
H 3.825 1.266 -0.844
H 2.790 -0.458 2.033
C 1.254 -2.041 1.902
H 2.894 2.152 0.446
H -0.756 -2.707 1.052
C -1.761 1.105 -0.167
H 1.968 -2.630 1.318
H 1.353 -0.204 3.022
H 1.139 -2.547 2.860
C -0.203 -0.675 0.636
C -3.137 -0.723 -1.736
H -3.662 -1.438 -2.354
SMILES: C1=C(c2ccccc2)[C@H](C2CC2)CC1

25
C11H12O2
H -3.641 -0.136 1.648
C -1.629 -0.171 0.733
H -1.882 -1.334 -1.488
C -0.301 -0.549 -2.722
C 2.670 0.497 2.377
C -1.482 -0.355 -1.759
H 1.872 -0.873 -2.092
H -0.216 0.285 -3.425
C 1.495 0.065 0.523
H -3.273 1.278 0.534
C 3.464 -0.113 1.465
O 2.772 -0.385 0.329
H 0.491 1.044 2.186
C 0.878 -0.572 -1.794
H -1.463 -1.208 1.012
C 0.569 -0.108 -0.572
H 2.960 0.822 3.360
C -0.891 0.295 -0.491
O -1.704 0.717 1.852
H -2.297 0.229 -2.181
C 1.382 0.615 1.766
H 4.495 -0.415 1.470
H -0.393 -1.457 -3.317
C -2.899 0.444 1.115
H -0.975 1.386 -0.527
SMILES: C1=C(c2ccco2)[C@H]([C@@H]2CO2)CC1

30
C15H14O
C 0.759 0.991 -1.627
H -1.080 3.040 -3.414
C 1.219 -0.081 -0.780
H 0.589 0.616 1.741
H 0.801 -2.722 1.143
C -0.476 1.302 -2.112
C 2.525 -1.441 0.634
C 1.239 -2.211 0.288
H 2.548 -1.136 1.685
H -3.422 0.521 3.240
H 3.420 -2.039 0.461
C -0.320 2.497 -2.882
C 0.994 2.818 -2.808
C -3.032 -0.702 1.519
H 1.580 3.618 -3.220
H -1.095 1.351 3.385
C 0.269 -1.164 -0.317
C -2.682 0.188 2.528
C -2.075 -1.123 0.601
H 1.465 -2.957 -0.472
H 3.266 0.448 -0.424
C -0.422 0.233 1.686
C -1.373 0.653 2.608
H -2.352 -1.815 -0.185
H -0.269 -1.592 -1.166
C 2.446 -0.236 -0.259
O 1.670 1.917 -2.048
H -1.383 0.756 -1.920
C -0.761 -0.663 0.671
H -4.047 -1.065 1.444
SMILES: C1=C(c2ccco2)[C@H](c2ccccc2)CC1

27
C13H12S2
H 1.915 -2.468 -0.044
H 3.960 2.236 0.347
H -0.268 -3.725 -1.236
C -1.557 1.332 1.099
H -0.603 1.454 1.590
C -2.644 2.236 1.233
H 0.383 -0.856 1.599
H 2.526 0.569 1.803
H 0.536 -3.065 0.882
C -3.724 1.865 0.485
C 0.434 -0.943 0.512
H 0.602 -2.460 -2.085
C 0.840 -2.376 0.094
H 3.141 2.259 -2.148
H -4.676 2.359 0.401
C -0.939 -0.800 -0.120
C 2.743 1.669 -1.340
C 3.148 1.640 -0.037
C -1.137 -1.743 -1.054
C -1.826 0.288 0.248
H -2.015 -1.805 -1.684
C 2.370 0.744 0.748
C 1.392 0.110 0.032
S -3.426 0.420 -0.386
S 1.416 0.620 -1.613
C 0.032 -2.679 -1.178
H -2.625 3.118 1.854
SMILES: C1=C(c2cccs2)[C@H](c2cccs2)CC1